Calculated positions (bohr), relaxed molecules. Atoms in no particular order

Positions:
C1 1.701 -0.228 0.799
H2 -6.629 2.131 -1.301
H3 -5.816 -1.119 -1.707
H4 1.425 -0.883 4.818
H5 1.535 3.835 1.350
O6 -1.902 1.594 -1.211
H7 -1.284 0.561 3.502
C8 -5.871 0.734 -2.611
H9 4.022 2.833 -0.632
H10 2.899 -4.115 0.218
H11 -7.037 0.656 -4.303
H12 -0.899 -2.137 -1.714
C13 -0.009 -0.279 -1.518
C14 3.731 -2.239 0.397
H15 4.834 -1.852 -1.302
H16 -0.715 -2.693 3.009
C17 0.184 -0.844 3.174
C18 2.943 2.365 1.061
O19 -3.450 1.454 -3.472
H20 1.077 0.124 -3.228
H21 5.025 -2.268 2.002
H22 4.234 2.372 2.666

Bonds of each atom but hydrogen, with their lengths:
C1: C13 2.880, C14 2.886, C17 2.885, C18 2.887
O6: C13 2.681, O19 2.744
C8: H2 2.060, H3 2.062, H11 2.056, O19 2.669
C13: C1 2.880, O6 2.681, H12 2.069, H20 2.065
C14: C1 2.886, H10 2.060, H15 2.062, H21 2.062
C17: C1 2.885, H4 2.060, H7 2.058, H16 2.063
C18: C1 2.887, H5 2.056, H9 2.061, H22 2.060
O19: O6 2.744, C8 2.669

SMILES: COOCC(C)(C)C

Atoms in the order of the SMILES: C8, O19, O6, C13, C1, C17, C14, C18

---

Positions:
O1 1.907 4.369 -0.230
H2 2.078 -1.372 -2.663
H3 1.189 -0.037 4.145
F4 1.145 -4.709 0.859
C5 -1.542 0.239 1.084
H6 2.167 6.159 -0.250
H7 -3.589 -1.770 -1.749
H8 3.472 3.841 3.323
C9 1.693 3.521 2.328
H10 2.566 -0.193 1.160
H11 -2.245 1.983 0.247
F12 -2.796 -4.991 1.827
H13 -2.879 -0.277 2.562
H14 0.417 2.498 -3.038
C15 0.107 -1.144 -3.234
O16 -0.335 1.301 -4.191
C17 1.079 0.732 2.238
C18 -1.203 -4.387 -0.049
H19 0.196 4.564 3.296
H20 -0.248 -2.466 -4.769
F21 -1.521 -6.116 -1.873
C22 -1.659 -1.744 -1.018

Bonds of each atom but hydrogen, with their lengths:
O1: H6 1.809, C9 2.703
F4: C18 2.538
C5: H11 2.058, H13 2.059, C17 2.906, C22 2.892
C9: O1 2.703, H8 2.063, C17 2.857, H19 2.065
F12: C18 2.534
C15: H2 2.065, O16 2.663, H20 2.057, C22 2.896
O16: H14 1.824, C15 2.663
C17: H3 2.059, C5 2.906, C9 2.857, H10 2.056
C18: F4 2.538, F12 2.534, F21 2.533, C22 2.852
F21: C18 2.533
C22: C5 2.892, H7 2.064, C15 2.896, C18 2.852

SMILES: OCCC[C@@H](CO)C(F)(F)F

Atoms in the order of the SMILES: O1, C9, C17, C5, C22, C15, O16, C18, F12, F4, F21